**Isomers of C2H5N3O2 (computed, isolated molecules, 298.15 K, ±0.17 kcal/mol)**

isomer	relative enthalpy (kcal/mol)
N[N@]1C[C@@H]1[N+](=O)[O-]	3.6
N[N@]1C[C@H]1[N+](=O)[O-]	0.0